## Reaction enthalpies from bond strengths, calculated (gas phase, 298.15 K, bond dissociation enthalpies in kJ/mol, machine-learned potential, ±1.9 kJ/mol)

COCCCS + hydrogen bromide (Br) -> COCBr + CCS: ΔH 15 kJ/mol
  broken: C-C in COCCCS 361, Br-H in hydrogen bromide (Br) 365
  formed: C-Br in COCBr 290, C-H in CCS 421

Nc1cc(C=O)n[nH]1 + chloromethane (CCl) -> Cc1cc(C=O)n[nH]1 + NCl: ΔH 85 kJ/mol
  broken: C-N in Nc1cc(C=O)n[nH]1 459, C-Cl in chloromethane (CCl) 350
  formed: C-C in Cc1cc(C=O)n[nH]1 468, N-Cl in NCl 256

NC(=O)C(Cl)Cl + hydrogen chloride (Cl) -> chloroform (ClC(Cl)Cl) + formamide (NC=O): ΔH 62 kJ/mol
  broken: C-C in NC(=O)C(Cl)Cl 334, Cl-H in hydrogen chloride (Cl) 431
  formed: C-Cl in chloroform (ClC(Cl)Cl) 310, C-H in formamide (NC=O) 393

C#Cc1ccc(F)cn1 + hydrogen chloride (Cl) -> C#Cc1cc(Cl)c(F)cn1 + hydrogen ([H][H]): ΔH 75 kJ/mol
  broken: C-H in C#Cc1ccc(F)cn1 481, Cl-H in hydrogen chloride (Cl) 431
  formed: C-Cl in C#Cc1cc(Cl)c(F)cn1 402, H-H in hydrogen ([H][H]) 435

O=CCOB(O)O + methane (C) -> CB(O)O + O=CCO: ΔH 113 kJ/mol
  broken: B-O in O=CCOB(O)O 570, C-H in methane (C) 438
  formed: B-C in CB(O)O 441, O-H in O=CCO 454